**Tautomeric equilibria (computed, gas phase, 298.15 K, ±0.4 kcal/mol)**

tautomer A: tautomer B | ΔH (A to B) (kcal/mol) | ΔG (A to B) (kcal/mol) | B at equilibrium (%)
N#Cc1ccc(C(=N)CC2CCC2)cc1: N#Cc1ccc(C(N)=CC2CCC2)cc1 | 1.9 | 1.6 | 6
N#Cc1ccc(C(=N)CCCl)cc1: N#Cc1ccc(C(N)=CCCl)cc1 | -0.1 | 0.1 | 47
N#Cc1ccc(CC=N)cc1: N#Cc1ccc(C=CN)cc1 | -2.4 | -2.2 | 98
N=C(Br)CC(N)=O: N=C(O)CC(=N)Br | 12.2 | 12.5 | <1
N=C(Br)CC(N)=O: N=C(Br)C=C(N)O | 5.0 | 6.1 | <1
N=C(Br)CC(N)=O: NC(=O)C=C(N)Br | -2.5 | -2.6 | 99
N=C(C=O)CB(O)O: NC(C=O)=CB(O)O | -6.9 | -7.2 | >99
N=C(CB(O)O)c1ccccc1: NC(=CB(O)O)c1ccccc1 | 0.6 | 0.5 | 30
N=C(CBr)C(F)F: NC(=CBr)C(F)F | 0.2 | 0.4 | 33
N=C(CBr)C(F)F: NC(CBr)=C(F)F | 7.5 | 7.7 | <1
N=C(CC(=O)O)c1ccco1: N=C(C=C(O)O)c1ccco1 | 7.4 | 8.0 | <1
N=C(CC(=O)O)c1ccco1: NC(=CC(=O)O)c1ccco1 | -6.4 | -6.4 | >99